Bond dissociation enthalpy by substituent (computed, isolated molecules, 298.15 K, machine-learned potential, ±0.02 eV):

substituent: molecule | product | bond dissociation enthalpy (eV)
4-cyanophenyl: N#Cc1ccc(C(NBr)C(=O)O)cc1 | N#Cc1ccc([CH]C(=O)O)cc1 + [NH]Br | 2.591
4-fluorophenyl: O=C(O)C(NBr)c1ccc(F)cc1 | O=C(O)[CH]c1ccc(F)cc1 + [NH]Br | 2.603
difluoromethyl: O=C(O)C(NBr)C(F)F | O=C(O)[CH]C(F)F + [NH]Br | 3.055
cyanomethyl: N#CCC(NBr)C(=O)O | N#CC[CH]C(=O)O + [NH]Br | 3.055
hydroxymethyl: O=C(O)C(CO)NBr | O=C(O)[CH]CO + [NH]Br | 3.100
H: O=C(O)CNBr | [CH2]C(=O)O + [NH]Br | 3.126

carbamoyl: NC(=O)c1cnc(C(N)=O)nc1 | NC(=O)c1[c]nc(C(N)=O)nc1 + [H] | 4.512
hydroxy: NC(=O)c1ncc(O)cn1 | NC(=O)c1n[c]c(O)cn1 + [H] | 4.561
vinyl: C=Cc1cnc(C(N)=O)nc1 | C=Cc1[c]nc(C(N)=O)nc1 + [H] | 4.567
hydroxymethyl: NC(=O)c1ncc(CO)cn1 | NC(=O)c1n[c]c(CO)cn1 + [H] | 4.582
ethyl: CCc1cnc(C(N)=O)nc1 | CCc1[c]nc(C(N)=O)nc1 + [H] | 4.596
benzyl: NC(=O)c1ncc(Cc2ccccc2)cn1 | NC(=O)c1n[c]c(Cc2ccccc2)cn1 + [H] | 4.616
fluoro: NC(=O)c1ncc(F)cn1 | NC(=O)c1n[c]c(F)cn1 + [H] | 4.656
chloro: NC(=O)c1ncc(Cl)cn1 | NC(=O)c1n[c]c(Cl)cn1 + [H] | 4.675

H: COC(C)(O)C#N | [CH2]OC(C)(O)C#N + [H] | 4.259
methoxymethyl: COCCC(O)(C#N)OC | [CH2]OC(O)(C#N)CCOC + [H] | 4.280
ethyl: CCCC(O)(C#N)OC | [CH2]OC(O)(C#N)CCC + [H] | 4.294
hydroxy: COC(O)(C#N)CO | [CH2]OC(O)(C#N)CO + [H] | 4.297
acetoxy: COC(O)(C#N)COC(C)=O | [CH2]OC(O)(C#N)COC(C)=O + [H] | 4.302
trifluoromethoxy: COC(O)(C#N)COC(F)(F)F | [CH2]OC(O)(C#N)COC(F)(F)F + [H] | 4.381